## Deprotonation enthalpies of OC(=Cc1ccco1)COc1ccccc1 (calculated, isolated molecules, 298.15 K, machine-learned potential, ±0.6 kcal/mol)

ion formed: atom | deprotonation enthalpy (kcal/mol)
- [O-]C(=Cc1ccco1)COc1ccccc1: O | 340.2